Tautomeric equilibria (calculated, gas phase, 298.15 K, ±1.5 to 3 kJ/mol)

| tautomer A | tautomer B | ΔH (A to B) (kJ/mol) | ΔG (A to B) (kJ/mol) | B at equilibrium (%) |
| --- | --- | --- | --- | --- |
| N=C(O)C1(N)CCCC1 | NC(=O)C1(N)CCCC1 | -52 | -56 | >99 |
| N=C(O)C1(N)OC1Cl | NC(=O)C1(N)OC1Cl | -58 | -58 | >99 |
| N=C(O)C1(O)CCC1 | NC(=O)C1(O)CCC1 | -52 | -53 | >99 |
| N=C(O)C12CCC(C#Cc3nnno3)CC1NNC2 | NC(=O)C12CCC(C#Cc3nnno3)CC1NNC2 | -58 | -60 | >99 |
| N=C(O)C12CCCCCSC1CC2 | NC(=O)C12CCCCCSC1CC2 | -62 | -69 | >99 |